## Calculated electron affinities of radicals (isolated molecules, 298.15 K, machine-learned potential, ±0.02 eV)

| radical | anion | electron affinity (eV) |
| --- | --- | --- |
| [CH2]C(=O)N1CCC(F)CC1 | [CH2-]C(=O)N1CCC(F)CC1 | 1.789 |